# Computed enthalpies of isomers (isolated molecules, 298.15 K, ±1.2 kJ/mol)

## C12H20ClF3N2O3S

| isomer | relative enthalpy (kJ/mol) |
| --- | --- |
| N[C@H]1NCS[C@]1(CO[C@@H]1CCC[C@@H](O[C@H](O)Cl)C1)C(F)(F)F | 4.8 |
| N[C@H]1NCS[C@@]1(CO[C@H]1CCC[C@@H](O[C@@H](O)Cl)C1)C(F)(F)F | 0.2 |
| N[C@H]1NCS[C@]1(CO[C@H]1CCC[C@@H](O[C@@H](O)Cl)C1)C(F)(F)F | 0.0 |
| N[C@H]1NCS[C@]1(CO[C@@H]1CCC[C@H](O[C@@H](O)Cl)C1)C(F)(F)F | 1.5 |

## C8H17NO

| isomer | relative enthalpy (kJ/mol) |
| --- | --- |
| CC[C@H]1CCC[C@@H](CN)O1 | 0.0 |
| CC[C@H]1CCC[C@H](CN)O1 | 11.1 |

## C12H27N3O2SSi

| isomer | relative enthalpy (kJ/mol) |
| --- | --- |
| CC(=O)[C@]1(O[C@@H](C)CN)NCNC[C@@H]1[Si](C)(C)CS | 7.9 |
| CC(=O)[C@]1(O[C@@H](C)CN)NCNC[C@H]1[Si](C)(C)CS | 0.0 |
| CC(=O)[C@]1(O[C@H](C)CN)NCNC[C@@H]1[Si](C)(C)CS | 2.7 |
| CC(=O)[C@]1(O[C@H](C)CN)NCNC[C@H]1[Si](C)(C)CS | 2.7 |